Calculated molecules in contact (gas phase, best geometry found, against the relaxed molecules far apart, ±0.4 kJ/mol)

pair: interaction energy (kJ/mol)
- N[C@@H]([SiH3])C(=O)O with ethane (CC): -7
- COCOCN with methyl formate (COC=O): -14
- C[P@@H]CCl with acetone (CC(C)=O): -19
- O=C=C/C=C/[SiH3] with dimethyl ether (COC): -19
- NC/C=C/C=O with methyl formate (COC=O): -20
- C#CC[C@@H](C)O with acetaldehyde (CC=O): -21
- NCC/C=N/O with chloroform (ClC(Cl)Cl): -24
- CS/C=C/C#N with fluorobenzene (Fc1ccccc1): -26
- C/C=C/[C@@H]1CO1 with ethanol (CCO): -28
- CCN=C=N with formamide (NC=O): -33
- BrC1=NCCO1 with aniline (Nc1ccccc1): -34
- CO[SiH2]CCO with acetic acid (CC(=O)O): -44